Computed conformers (isolated molecules, atoms numbered as in the SMILES, hydrogens last, ±0.4 kJ/mol):

NC[C@@H]1C=CC2=CC=C[C@@H]21

conformer,shape,ΔE (kJ/mol)
1,H11-N1-C2-C3 63°; N1-C2-C3-C4 60°,0.0
2,H11-N1-C2-C3 -170°; N1-C2-C3-C4 -62°,5.5
3,H11-N1-C2-C3 169°; N1-C2-C3-C4 -174°,5.7
4,H11-N1-C2-C3 -178°; N1-C2-C3-C4 55°,8.8

NC[C@@H]1C=CC2=CC=C[C@H]21

conformer,shape,ΔE (kJ/mol)
1,H11-N1-C2-C3 179°; N1-C2-C3-C4 61°,0.0
2,H11-N1-C2-C3 -178°; N1-C2-C3-C4 177°,0.0
3,H11-N1-C2-C3 175°; N1-C2-C3-C4 -65°,0.9
4,H11-N1-C2-C3 57°; N1-C2-C3-C4 178°,1.2
5,H11-N1-C2-C3 60°; N1-C2-C3-C4 -67°,2.8

C=C[C@@H](N/C=C/[C@@H]1CO1)C1CCC1

conformer,shape,ΔE (kJ/mol)
1,C1-C2-C3-N4 117°; C2-C3-N4-C5 -64°; C3-N4-C5-C6 151°; C5-C6-C7-C8 72°; C2-C3-C10-C11 65°,0.0
2,C1-C2-C3-N4 131°; C2-C3-N4-C5 -81°; C3-N4-C5-C6 13°; C5-C6-C7-C8 -33°; C2-C3-C10-C11 168°,1.5
3,C1-C2-C3-N4 -127°; C2-C3-N4-C5 -130°; C3-N4-C5-C6 -17°; C5-C6-C7-C8 70°; C2-C3-C10-C11 -174°,1.5
4,C1-C2-C3-N4 121°; C2-C3-N4-C5 68°; C3-N4-C5-C6 -144°; C5-C6-C7-C8 66°; C2-C3-C10-C11 72°,1.9
5,C1-C2-C3-N4 7°; C2-C3-N4-C5 -147°; C3-N4-C5-C6 18°; C5-C6-C7-C8 73°; C2-C3-C10-C11 169°,2.9